Reaction energies, computed (isolated molecules, 298.15 K, machine-learned potential, ±4 kJ/mol):

reaction: type | heat of reaction (kJ/mol) | Gibbs energy of reaction (kJ/mol)
Cc1ccc(C(Br)CCCN)cc1 + O[N+](=O)[O-] = Cc1ccc(C(Br)CCCN)c([N+](=O)[O-])c1 + O: nitration of the aromatic ring with nitric acid | -116 | -107
Cc1ccc(C(Br)CCCN)cc1 + ClCl = Cc1ccc(C(Br)CCC(N)Cl)cc1 + Cl: chlorination of a saturated carbon | -153 | -149